## Conformers, computed (isolated molecules, atoms numbered as in the SMILES, hydrogens last, ±0.004 eV)

### CC(=O)CC[C@@H](CN)c1ccc(C#N)cc1

conformer: shape | ΔE (eV)
1: C1-C2-C4-C5 171°; C2-C4-C5-C6 -66°; C4-C5-C6-C7 -179°; C5-C6-C7-N8 -176°; C6-C7-N8-H27 -58° | 0.000
2: C1-C2-C4-C5 171°; C2-C4-C5-C6 -66°; C4-C5-C6-C7 180°; C5-C6-C7-N8 65°; C6-C7-N8-H27 -164° | 0.015
3: C1-C2-C4-C5 170°; C2-C4-C5-C6 -64°; C4-C5-C6-C7 -178°; C5-C6-C7-N8 -59°; C6-C7-N8-H27 179° | 0.029
4: C1-C2-C4-C5 164°; C2-C4-C5-C6 -81°; C4-C5-C6-C7 58°; C5-C6-C7-N8 -75°; C6-C7-N8-H27 -75° | 0.041
5: C1-C2-C4-C5 -179°; C2-C4-C5-C6 -177°; C4-C5-C6-C7 178°; C5-C6-C7-N8 -61°; C6-C7-N8-H27 62° | 0.069

### O=C(N[C@@H]1CCCc2cn[nH]c21)c1ccccc1

1: O1-C2-N3-C4 3°; C2-N3-C4-C5 -168°; O1-C2-C13-C14 156°; hydrogen bond N11-H···O1 2.18 Å | 0.000
2: O1-C2-N3-C4 -2°; C2-N3-C4-C5 -167°; O1-C2-C13-C14 -155°; hydrogen bond N11-H···O1 2.18 Å | 0.012
3: O1-C2-N3-C4 -5°; C2-N3-C4-C5 -167°; O1-C2-C13-C14 24°; hydrogen bond N11-H···O1 2.09 Å | 0.015
4: O1-C2-N3-C4 -5°; C2-N3-C4-C5 -77°; O1-C2-C13-C14 22° | 0.102
5: O1-C2-N3-C4 -1°; C2-N3-C4-C5 -85°; O1-C2-C13-C14 -23° | 0.111

### O=C(c1cc2c(cn1)OCS2)c1ccc[nH]1

1: O1-C2-C3-C4 0°; O1-C2-C12-C13 0°; hydrogen bond N16-H···N8 2.03 Å | 0.000
2: O1-C2-C3-C4 -1°; O1-C2-C12-C13 179° | 0.027
3: O1-C2-C3-C4 134°; O1-C2-C12-C13 171° | 0.228